Calculated proton affinities (isolated molecules, 298.15 K, ±0.02 eV)

COc1cc(CO)nc(O)n1

ion formed: atom | proton affinity (eV)
COc1cc(CO)[nH+]c(O)n1: N | 9.857
COc1cc(CO)nc(O)[nH+]1: N | 9.558
C[OH+]c1cc(CO)nc(O)n1: O | 7.864
COc1cc(CO)nc([OH2+])n1: O | 7.661

CC(=O)Nc1ccc(C(C)=O)s1

CC(=O)Nc1ccc(C(C)=[OH+])s1: O | 9.497
CC(=O)c1ccc(NC(C)=[OH+])s1: O | 8.994

C=CCCPC#N

C=CCCPC#[NH+]: N | 8.380
C=CCC[PH2+]C#N: P | 8.319

CC(=O)OC=NC(=O)CC1CC1

CC(=O)OC=[NH+]C(=O)CC1CC1: N | 9.514
CC(=O)OC=NC(=[OH+])CC1CC1: O | 9.075

C=C(C)CC(C#N)Cc1ccccc1

C=C(C)CC(C#[NH+])Cc1ccccc1: N | 8.588